## Isomers, computed (isolated molecules, 298.15 K, ±0.011 eV)

### C10H18N2O3

{"isomer": "C1C[C@@H]2O[C@@H]3COCN[C@@H]3C[C@H]2NCO1", "enthalpy_above_the_lowest_of_these_ev": 0.000}
{"isomer": "C1C[C@@H]2O[C@@H]3COCN[C@H]3C[C@@H]2NCO1", "enthalpy_above_the_lowest_of_these_ev": 0.001}
{"isomer": "C1C[C@@H]2O[C@H]3COCN[C@H]3C[C@H]2NCO1", "enthalpy_above_the_lowest_of_these_ev": 0.034}
{"isomer": "C1C[C@@H]2O[C@@H]3COCN[C@@H]3C[C@@H]2NCO1", "enthalpy_above_the_lowest_of_these_ev": 0.176}

### C13H16N2O2

{"isomer": "C=C(C)/C=C/N(C)Cc1ccc([N+](=O)[O-])cc1", "enthalpy_above_the_lowest_of_these_ev": 0.000}
{"isomer": "C=C(C)/C=C\\N(C)Cc1ccc([N+](=O)[O-])cc1", "enthalpy_above_the_lowest_of_these_ev": 0.244}